Bond strengths (calculated, isolated molecules, 298.15 K, ±0.6 kcal/mol):

c1ccc(Cc2ccc(C3CC3)nn2)cc1

bond,radicals formed,bond dissociation enthalpy (kcal/mol)
C-H,[CH](c1ccccc1)c1ccc(C2CC2)nn1 + [H] (hydrogen atom),82.5
C-C,[CH2]c1ccccc1 (benzyl radical) + [c]1ccc(C2CC2)nn1,89.6
C-C,[c]1ccccc1 (phenyl radical) + [CH2]c1ccc(C2CC2)nn1,92.6
C-H,c1ccc(Cc2ccc([C]3CC3)nn2)cc1 + [H] (hydrogen atom),101.6
C-H,[CH]1CC1c1ccc(Cc2ccccc2)nn1 + [H] (hydrogen atom),108.9
C-H,[c]1cc(Cc2ccccc2)nnc1C1CC1 + [H] (hydrogen atom),110.9
C-H,[c]1cc(C2CC2)nnc1Cc1ccccc1 + [H] (hydrogen atom),111.0
C-C,[c]1ccc(Cc2ccccc2)nn1 + [CH]1CC1,112.1
C-H,[c]1ccccc1Cc1ccc(C2CC2)nn1 + [H] (hydrogen atom),112.5
C-H,[c]1cccc(Cc2ccc(C3CC3)nn2)c1 + [H] (hydrogen atom),112.5
C-H,[c]1ccc(Cc2ccc(C3CC3)nn2)cc1 + [H] (hydrogen atom),112.9

c1ccc(Cc2cccnn2)cc1

bond,radicals formed,bond dissociation enthalpy (kcal/mol)
C-H,[CH](c1ccccc1)c1cccnn1 + [H] (hydrogen atom),84.8
C-C,[CH2]c1ccccc1 (benzyl radical) + [c]1cccnn1,89.2
C-C,[c]1ccccc1 (phenyl radical) + [CH2]c1cccnn1,93.0
C-H,[c]1ccc(Cc2ccccc2)nn1 + [H] (hydrogen atom),108.7
C-H,[c]1ccnnc1Cc1ccccc1 + [H] (hydrogen atom),111.1
C-H,[c]1cnnc(Cc2ccccc2)c1 + [H] (hydrogen atom),111.3
C-H,[c]1ccccc1Cc1cccnn1 + [H] (hydrogen atom),112.5
C-H,[c]1cccc(Cc2cccnn2)c1 + [H] (hydrogen atom),112.6
C-H,[c]1ccc(Cc2cccnn2)cc1 + [H] (hydrogen atom),112.9

Brc1cc(-c2ccccc2)no1

bond,radicals formed,bond dissociation enthalpy (kcal/mol)
C-Br,[Br] (bromine atom) + [c]1cc(-c2ccccc2)no1,84.5
C-H,Brc1cc(-c2[c]cccc2)no1 + [H] (hydrogen atom),112.5
C-H,Brc1cc(-c2c[c]ccc2)no1 + [H] (hydrogen atom),112.9
C-H,Brc1cc(-c2cc[c]cc2)no1 + [H] (hydrogen atom),113.0
C-H,Brc1[c]c(-c2ccccc2)no1 + [H] (hydrogen atom),121.7
C-C,Brc1c[c]no1 + [c]1ccccc1 (phenyl radical),123.3

Brc1cc(Br)on1

bond,radicals formed,bond dissociation enthalpy (kcal/mol)
C-Br,[Br] (bromine atom) + Brc1c[c]no1,82.6
C-Br,Brc1c[c]on1 + [Br] (bromine atom),84.1
C-H,Brc1[c]c(Br)on1 + [H] (hydrogen atom),123.6